Relaxed molecules: calculated positions (Å); atoms in no particular order

H1: at (0.758, 0.770, -0.884)
H2: at (0.954, -1.743, -1.253)
C3: at (0.069, -1.306, -0.787)
H4: at (-2.015, -1.490, -1.527)
O5: at (-0.791, -0.687, -2.929)
C6: at (0.467, 1.596, 1.654)
C7: at (0.184, 0.316, 1.099)
C8: at (0.380, 0.029, -0.193)
C9: at (0.697, 2.674, 2.148)
C10: at (-1.012, -1.155, -1.844)
H11: at (-0.197, -0.444, 1.766)
F12: at (-0.393, -2.182, 0.175)
H13: at (0.898, 3.624, 2.576)

SMILES: C#C/C=C/[C@@H](F)C=O

---

H1: at (-1.725, 2.216, -1.566)
H2: at (-1.351, 0.480, -1.668)
H3: at (0.139, -3.293, 1.746)
C4: at (0.474, 1.709, -0.226)
C5: at (0.924, -2.018, 0.211)
H6: at (-1.025, -1.428, 2.899)
H7: at (1.577, -0.552, -1.212)
C8: at (0.196, -2.284, 1.366)
C9: at (0.363, 0.312, 0.338)
C10: at (-0.449, -1.234, 2.004)
C11: at (-1.042, 1.475, -1.995)
Cl12: at (1.734, -3.320, -0.595)
H13: at (-0.886, 0.869, 1.989)
H14: at (1.473, 2.106, -0.047)
C15: at (-0.370, 0.057, 1.492)
O16: at (0.292, 1.753, -1.625)
C17: at (1.016, -0.737, -0.308)
H18: at (-0.249, 2.363, 0.275)
H19: at (-1.090, 1.528, -3.078)

SMILES: COCc1cccc(Cl)c1